Computed tautomers (gas phase, 298.15 K, ±0.4 to 1 kcal/mol)

tautomer A: tautomer B, ΔH (A to B) (kcal/mol), ΔG (A to B) (kcal/mol)
O=C(CBr)c1nn[nH]n1: OC(CBr)=C1N=NN=N1, 20.8, 21.0
O=C(CBr)c1nn[nH]n1: OC(=CBr)c1nnn[nH]1, 4.2, 4.4
O=C(CC(=O)Oc1nnccc1C(=O)O)Nc1cc[nH]n1: O=C(CC(O)=Nc1ccn[nH]1)Oc1nnccc1C(=O)O, 12.3, 12.6
O=C(CC(=O)Oc1nnccc1C(=O)O)Nc1cc[nH]n1: O=C(C=C(O)Oc1nnccc1C(=O)O)N=c1cc[nH][nH]1, 27.9, 29.0
O=C(CC(=O)Oc1nnccc1C(=O)O)Nc1cc[nH]n1: O=C(C=C(O)Oc1nnccc1C(=O)O)Nc1ccn[nH]1, 12.5, 13.1
O=C(CC(=O)Oc1nnccc1C(=O)O)Nc1cc[nH]n1: O=C(CC(=O)Oc1nnccc1C(=O)O)Nc1ccn[nH]1, 0.6, 1.2
O=C(CC(CC1CCCCC1)c1nccnn1)C1CCCNCC1: OC(=CC(CC1CCCCC1)c1nccnn1)C1CCCNCC1, 8.8, 9.6
O=C(CC(CC1CCCCC1)c1nccnn1)C1CCCNCC1: OC(C=C(CC1CCCCC1)C1=NC=CNN1)=C1CCCNCC1, 33.5, 33.7
O=C(CC(CC1CCCCC1)c1nccnn1)C1CCCNCC1: OC(=CC(=CC1CCCCC1)C1=NNC=CN1)C1CCCNCC1, 22.6, 23.1